Geometry (calculated, isolated molecules, Å, at the energy minimum):

**CSc1cnc(C#N)nc1, C6H5N3S**

Rotational constants (GHz): 4.289, 0.587, 0.518

15
CSc1cnc(C#N)nc1 C6H5N3S
C 1.22 0.33 1.86
N 1.36 -0.97 1.61
H 0.82 -2.49 0.34
N 0.50 1.21 1.16
N 2.49 1.27 3.92
H -0.72 1.44 -0.47
C -0.14 0.73 0.09
S -0.85 -1.35 -1.65
H -2.43 0.48 -1.74
H -0.96 0.82 -2.71
H -2.17 -0.34 -3.29
C 0.72 -1.43 0.55
C -0.07 -0.62 -0.28
C -1.68 0.06 -2.41
C 1.92 0.85 3.01

**CC(C)[C@@]1(NC(=O)Nc2cnco2)CCCCCNC1, C14H24N4O2**

Rotational constants (GHz): 0.485, 0.250, 0.193

44
CC(C)[C@@]1(NC(=O)Nc2cnco2)CCCCCNC1 C14H24N4O2
N -1.66 0.10 0.86
C -0.86 -3.92 -2.32
O -1.71 -3.56 -0.31
C 0.93 2.44 -0.74
H 0.99 2.91 0.24
H 0.83 -0.81 0.48
C -0.06 -0.94 -2.10
H -0.61 -1.38 3.70
H -2.65 0.13 0.68
H 2.20 0.10 -0.06
H 3.05 1.91 -0.63
H 0.53 4.29 -1.76
H 0.76 1.65 1.97
H -1.38 0.99 2.77
H -2.38 -5.51 -0.02
C 1.23 0.20 0.43
H -1.00 2.11 0.87
C -1.48 -0.01 2.32
C -0.33 -0.91 2.75
H -0.26 -1.73 2.03
H 2.40 1.91 -2.27
C -1.06 -2.98 -1.36
C 0.32 1.03 -0.48
N 0.17 0.39 -1.79
C 0.05 3.32 -1.62
C 2.35 2.40 -1.30
H -0.39 -3.80 -3.28
H 1.79 -1.01 3.00
N -1.40 -5.12 -1.87
H -0.93 3.50 -1.19
C 1.39 0.77 1.85
C -1.88 -4.86 -0.71
H 0.76 0.78 -2.51
H -1.75 1.56 -0.62
H -0.09 2.88 -2.61
H 1.04 0.28 3.90
H -1.14 -1.19 -0.34
H 2.70 3.42 -1.45
N -0.77 -1.65 -1.18
H -2.41 -0.44 2.70
C -1.07 1.26 0.18
H 2.41 1.12 2.01
O 0.32 -1.41 -3.16
C 1.03 -0.23 2.94